# Proton affinities, computed (isolated molecules, 298.15 K, machine-learned potential, ±0.03 eV)

## CSc1nc(N=Cc2cccnc2N)nc(C)c1[N+](=O)[O-]

ion formed: atom; proton affinity (eV)
CSc1nc(N=Cc2ccc[nH+]c2N)nc(C)c1[N+](=O)[O-]: N; 9.823
CSc1nc(N=Cc2cccnc2N)[nH+]c(C)c1[N+](=O)[O-]: N; 9.784
CSc1nc([NH+]=Cc2cccnc2N)nc(C)c1[N+](=O)[O-]: N; 9.633
CSc1[nH+]c(N=Cc2cccnc2N)nc(C)c1[N+](=O)[O-]: N; 9.588
CSc1nc(N=Cc2cccnc2[NH3+])nc(C)c1[N+](=O)[O-]: N; 9.329
C[SH+]c1nc(N=Cc2cccnc2N)nc(C)c1[N+](=O)[O-]: S; 8.483

## CSc1nc([N+](=O)[O-])c(Cl)cc1C

CSc1[nH+]c([N+](=O)[O-])c(Cl)cc1C: N; 9.169
C[SH+]c1nc([N+](=O)[O-])c(Cl)cc1C: S; 8.158

## CSc1nc2cc(C(C)(C)C(=O)c3cccnc3)ccc2s1

CSc1nc2cc(C(C)(C)C(=O)c3ccc[nH+]c3)ccc2s1: N; 9.777
CSc1[nH+]c2cc(C(C)(C)C(=O)c3cccnc3)ccc2s1: N; 9.700
CSc1nc2cc(C(C)(C)C(=[OH+])c3cccnc3)ccc2s1: O; 8.949
C[SH+]c1nc2cc(C(C)(C)C(=O)c3cccnc3)ccc2s1: S; 8.353